**Geometry of CC[C@@H](Cc1cccs1)N=O, C8H11NOS (calculated, isolated molecules, Å, at the energy minimum)**

22
C8H11NOS
S -0.1841 -0.1979 2.5188
H 3.2590 -1.2237 2.4673
C 0.6919 0.5326 1.2282
C 2.2875 -0.7888 2.2927
C 1.9950 0.1195 1.2366
N -1.5625 1.7482 -1.5377
O -2.7519 1.9192 -1.4162
H -1.8235 0.3163 -0.0201
H -0.9275 -1.9278 -2.8792
C -1.4058 -1.1408 -2.2993
C 0.0186 1.4456 0.2548
H -0.4838 2.2598 0.7805
H 0.1796 -1.0352 -0.8378
H 0.3508 0.1113 -2.1556
H -1.9412 -0.4936 -2.9929
H 1.1282 -1.6936 3.9290
H -2.1408 -1.6061 -1.6428
C -1.0050 0.7172 -0.6235
H 2.7181 0.4580 0.5092
C -0.3764 -0.3628 -1.4921
H 0.7778 1.8947 -0.3874
C 1.1961 -1.0520 3.0673

Rotational constants (GHz): 1.856, 0.525, 0.491